## Computed geometry (gas phase, Å, at the energy minimum)

29
C13H12N2O2
C -2.354 4.251 -0.883
C 0.734 -0.992 1.061
H -0.099 -3.545 1.577
O -0.380 1.064 0.891
H -1.133 3.144 2.092
C 0.614 -3.485 0.766
H 2.528 -1.342 -1.007
N 1.899 -4.648 -0.899
C 2.067 -2.259 -0.671
C -1.995 3.165 -1.666
N 1.992 -0.289 1.501
C -1.025 2.079 0.244
H -0.851 -0.553 -0.318
H -1.059 1.239 -1.744
H -2.229 3.157 -2.721
C 1.016 -4.638 0.101
O 2.093 -0.205 2.695
C 1.143 -2.261 0.372
C -1.329 2.072 -1.113
C 0.015 -0.048 0.119
C 2.408 -3.469 -1.264
H 0.611 -5.600 0.388
C -1.383 3.167 1.041
H 0.689 0.258 -0.687
H -2.869 5.093 -1.321
H -2.316 5.085 1.098
C -2.043 4.245 0.476
H 3.129 -3.492 -2.071
H 0.126 -1.192 1.943

Structure: O=N[C@@H](COc1ccccc1)c1ccncc1

19
C7H8N2OS
C -1.675 1.264 -0.657
H 0.884 -1.084 3.155
O -2.320 -1.619 -1.893
C -0.055 -0.615 1.282
C 2.506 -0.623 0.388
H -1.057 -0.633 1.688
H -2.067 1.227 0.358
H 1.713 -0.163 -1.556
H -0.629 -0.033 -2.040
C 1.035 -0.871 2.104
H -2.513 1.412 -1.338
H 0.269 2.400 0.072
H 3.536 -0.628 0.059
C 0.170 -0.350 -0.066
S -0.624 2.719 -0.872
C -0.962 -0.043 -1.002
N 2.302 -0.875 1.682
N -1.997 -1.123 -0.845
C 1.484 -0.362 -0.519

Structure: O=N[C@@H](CS)c1ccncc1

22
C8H8N2O4
H 1.347 1.669 -3.075
N 1.015 2.839 -1.384
H -2.215 -0.554 3.365
C 0.342 -1.452 0.609
H 1.519 0.243 -1.004
C -1.500 -0.809 2.597
H -2.061 0.826 1.306
H 1.045 -1.732 -0.162
C 0.565 0.417 -1.509
C 0.259 -2.219 1.769
H -0.369 1.970 -2.677
H -0.717 -2.508 3.657
O 0.451 3.905 -1.555
C 0.607 1.712 -2.280
C -0.500 -0.358 0.463
C -1.423 -0.033 1.451
H 0.912 -3.072 1.882
N 0.475 -0.666 -2.562
O -0.493 -1.365 -2.442
O 1.901 2.621 -0.575
C -0.657 -1.905 2.763
O -0.504 0.473 -0.637

Structure: O=N[C@@H](C[N+](=O)[O-])Oc1ccccc1

23
C8H7N3O5
C -0.290 -2.094 -1.624
C 0.530 -1.015 -1.909
O -1.233 -4.053 -2.385
C 0.731 -0.060 -0.923
C -0.906 -2.256 -0.393
C -0.263 2.189 0.961
O -0.272 4.384 1.685
H 1.378 0.783 -1.127
O 0.027 -2.932 -3.746
H -0.081 0.536 2.329
O 2.311 1.997 1.346
H -1.531 -3.116 -0.216
H 0.994 -0.937 -2.879
H 0.227 2.621 0.095
C 0.118 -0.189 0.325
N -0.169 3.224 2.040
N -0.516 -3.106 -2.666
C -0.692 -1.293 0.583
H -1.326 2.078 0.756
O -0.036 2.839 3.191
C 0.333 0.866 1.379
H -1.159 -1.401 1.552
N 1.825 0.934 1.627

Structure: O=N[C@@H](C[N+](=O)[O-])c1ccc([N+](=O)[O-])cc1

22
C8H10ClNOSi
C -0.453 -0.895 1.154
H -1.775 2.537 -0.697
H 1.541 1.852 0.690
C 0.760 -1.131 -0.907
H 0.903 -0.871 -1.947
C 1.619 -2.045 -0.307
N -2.587 0.020 -0.686
O -3.194 0.006 -1.727
Cl 2.491 -3.509 1.784
H 2.427 -2.498 -0.863
C 0.391 -1.813 1.763
C -0.273 -0.540 -0.184
C -1.092 1.858 -0.181
C 1.426 -2.375 1.026
H -0.952 0.546 -1.907
H 1.171 2.544 -1.581
H 0.563 4.003 0.236
C -1.163 0.479 -0.838
Si 0.637 2.597 -0.204
H 0.255 -2.091 2.797
H -1.262 -0.458 1.723
H -1.435 1.788 0.854

Structure: O=N[C@@H](C[SiH3])c1ccc(Cl)cc1

22
C8H10FNOSi
Si 0.456 2.199 1.472
C 0.479 -0.642 1.257
C 0.653 -0.576 -1.257
H -2.154 -0.620 0.634
H -0.736 2.131 2.342
H -3.194 -0.488 -1.625
C 1.374 0.561 1.550
C 0.078 -0.511 -2.519
C -1.302 -0.473 -2.615
F -1.864 -0.402 -3.831
H 1.730 -0.612 -1.166
C -0.143 -0.606 -0.111
H 1.814 0.450 2.545
C -2.122 -0.511 -1.504
H 0.678 -0.490 -3.416
C -1.529 -0.585 -0.248
H 0.027 2.497 0.093
H 2.202 0.582 0.838
H 1.346 3.274 1.948
N 1.369 -1.853 1.325
H -0.287 -0.756 2.026
O 1.127 -2.569 2.262

Structure: O=N[C@@H](C[SiH3])c1ccc(F)cc1